Calculated conformers (isolated molecules, atoms numbered as in the SMILES, hydrogens last, ±0.4 kJ/mol):

C=C(C)[C@@H]1C[C@H]1/C=C/c1ccc([N+](=O)[O-])cc1

conformer	shape	energy above the lowest (kJ/mol)
1	C1-C2-C4-C5 -22°; C5-C6-C7-C8 -148°; C7-C8-C9-C10 172°; C11-C12-N13-O14 -179°	0.0
2	C1-C2-C4-C5 95°; C5-C6-C7-C8 -145°; C7-C8-C9-C10 -10°; C11-C12-N13-O14 -179°	2.4
3	C1-C2-C4-C5 -20°; C5-C6-C7-C8 91°; C7-C8-C9-C10 20°; C11-C12-N13-O14 0°	6.9
4	C1-C2-C4-C5 96°; C5-C6-C7-C8 92°; C7-C8-C9-C10 16°; C11-C12-N13-O14 -1°	8.0

C=C(C)[C@@H]1C[C@H]1/C=C\c1ccc([N+](=O)[O-])cc1

conformer	shape	energy above the lowest (kJ/mol)
1	C1-C2-C4-C5 -12°; C5-C6-C7-C8 -154°; C7-C8-C9-C10 -40°; C11-C12-N13-O14 180°	0.0
2	C1-C2-C4-C5 80°; C5-C6-C7-C8 -165°; C7-C8-C9-C10 144°; C11-C12-N13-O14 2°	0.3
3	C1-C2-C4-C5 50°; C5-C6-C7-C8 119°; C7-C8-C9-C10 33°; C11-C12-N13-O14 0°	4.5
4	C1-C2-C4-C5 81°; C5-C6-C7-C8 115°; C7-C8-C9-C10 -150°; C11-C12-N13-O14 0°	4.6

C=C(C)[C@@H]1C[C@@H]1/C=C/c1cccs1

conformer	shape	energy above the lowest (kJ/mol)
1	C1-C2-C4-C5 -26°; C5-C6-C7-C8 145°; C7-C8-C9-C10 -180°	0.0
2	C1-C2-C4-C5 -25°; C5-C6-C7-C8 148°; C7-C8-C9-C10 14°	4.9
3	C1-C2-C4-C5 -28°; C5-C6-C7-C8 -1°; C7-C8-C9-C10 -176°	5.4
4	C1-C2-C4-C5 -26°; C5-C6-C7-C8 -1°; C7-C8-C9-C10 15°	10.2
5	C1-C2-C4-C5 114°; C5-C6-C7-C8 148°; C7-C8-C9-C10 -2°	12.5

C=C(C)[C@@H]1C[C@@H]1/C=C\c1cccs1

conformer	shape	energy above the lowest (kJ/mol)
1	C1-C2-C4-C5 -25°; C5-C6-C7-C8 179°; C7-C8-C9-C10 -172°	0.0
2	C1-C2-C4-C5 -27°; C5-C6-C7-C8 175°; C7-C8-C9-C10 25°	2.7
3	C1-C2-C4-C5 -24°; C5-C6-C7-C8 131°; C7-C8-C9-C10 -33°	3.2
4	C1-C2-C4-C5 111°; C5-C6-C7-C8 167°; C7-C8-C9-C10 28°	10.3
5	C1-C2-C4-C5 -15°; C5-C6-C7-C8 67°; C7-C8-C9-C10 16°	10.8

C=C(C)[C@@H]1C[C@H]1/C=C/c1cccs1

conformer	shape	energy above the lowest (kJ/mol)
1	C1-C2-C4-C5 -19°; C5-C6-C7-C8 94°; C7-C8-C9-C10 -178°	0.0
2	C1-C2-C4-C5 -19°; C5-C6-C7-C8 18°; C7-C8-C9-C10 -179°	0.5
3	C1-C2-C4-C5 91°; C5-C6-C7-C8 -20°; C7-C8-C9-C10 177°	0.7
4	C1-C2-C4-C5 97°; C5-C6-C7-C8 95°; C7-C8-C9-C10 -177°	1.2
5	C1-C2-C4-C5 96°; C5-C6-C7-C8 -146°; C7-C8-C9-C10 -4°	1.4

C=C(C)[C@@H]1C[C@H]1/C=C\c1cccs1

conformer	shape	energy above the lowest (kJ/mol)
1	C1-C2-C4-C5 33°; C5-C6-C7-C8 -179°; C7-C8-C9-C10 -24°	0.0
2	C1-C2-C4-C5 73°; C5-C6-C7-C8 -170°; C7-C8-C9-C10 -32°	0.3
3	C1-C2-C4-C5 78°; C5-C6-C7-C8 -165°; C7-C8-C9-C10 -37°	0.4
4	C1-C2-C4-C5 33°; C5-C6-C7-C8 135°; C7-C8-C9-C10 17°	2.1
5	C1-C2-C4-C5 78°; C5-C6-C7-C8 121°; C7-C8-C9-C10 20°	4.2